Geometry, computed (isolated molecules, Å, at the energy minimum)

23
C9H13Br
H 1.646 2.305 2.298
C -0.244 0.264 0.917
C 0.562 0.319 2.232
H -1.297 0.466 1.137
H -2.036 -1.172 -1.094
H -0.039 0.985 -2.042
C -0.183 -0.919 -0.005
C 0.427 1.608 0.521
H 1.086 -2.056 1.269
H 1.532 -0.165 2.116
H -0.116 2.384 2.490
H 0.621 -1.334 -2.648
C 0.520 -1.995 0.355
H 1.354 1.423 -0.023
H -1.044 -1.661 -3.303
C -0.835 0.280 -2.225
C -1.012 -0.848 -1.239
H -0.171 2.340 -0.016
C 0.703 1.841 2.020
H -1.722 0.701 -2.673
H 0.084 -0.043 3.139
C -0.435 -1.118 -2.598
Br 0.599 -3.603 -0.628
SMILES: Br/C=C(/C1CCC1)C1CC1